Enthalpies of homolysis (calculated, gas phase, 298.15 K, ±0.6 kcal/mol)

**CSCNc1cccc(F)c1**

| bond | radicals formed | enthalpy of homolysis (kcal/mol) |
| --- | --- | --- |
| C-F | CSCNc1c[c]ccc1 + fluorine atom, [F] | 126.6 |
| C-H | CSCNc1cc[c]c(F)c1 + hydrogen atom, [H] | 116.1 |
| C-H | CSCNc1[c]c(F)ccc1 + hydrogen atom, [H] | 114.6 |
| C-H | CSCNc1[c]ccc(F)c1 + hydrogen atom, [H] | 113.4 |
| C-H | CSCNc1c[c]cc(F)c1 + hydrogen atom, [H] | 112.8 |
| C-N | CSC[NH] + Fc1c[c]ccc1 | 100.7 |
| C-H | [CH2]SCNc1cccc(F)c1 + hydrogen atom, [H] | 94.7 |
| N-H | CSC[N]c1cccc(F)c1 + hydrogen atom, [H] | 89.2 |
| C-H | CS[CH]Nc1cccc(F)c1 + hydrogen atom, [H] | 88.0 |
| C-S | methyl radical, [CH3] + Fc1cccc(NC[S])c1 | 73.8 |
| C-N | [CH2]SC + [NH]c1cccc(F)c1 | 66.8 |
| C-S | C[S] + [CH2]Nc1cccc(F)c1 | 64.5 |

**CSCNc1cccc(N)c1**

| bond | radicals formed | enthalpy of homolysis (kcal/mol) |
| --- | --- | --- |
| C-H | CSCNc1cc[c]c(N)c1 + hydrogen atom, [H] | 114.2 |
| C-H | CSCNc1[c]ccc(N)c1 + hydrogen atom, [H] | 113.8 |
| C-H | CSCNc1[c]c(N)ccc1 + hydrogen atom, [H] | 113.0 |
| C-H | CSCNc1c[c]cc(N)c1 + hydrogen atom, [H] | 112.4 |
| C-N | CSCNc1c[c]ccc1 + amino radical, [NH2] | 104.2 |
| C-N | CSC[NH] + Nc1c[c]ccc1 | 100.4 |
| C-H | [CH2]SCNc1cccc(N)c1 + hydrogen atom, [H] | 93.8 |
| N-H | CSCNc1cccc([NH])c1 + hydrogen atom, [H] | 91.0 |
| N-H | CSC[N]c1cccc(N)c1 + hydrogen atom, [H] | 88.5 |
| C-H | CS[CH]Nc1cccc(N)c1 + hydrogen atom, [H] | 87.9 |
| C-S | methyl radical, [CH3] + Nc1cccc(NC[S])c1 | 73.7 |
| C-N | [CH2]SC + [NH]c1cccc(N)c1 | 66.0 |
| C-S | C[S] + [CH2]Nc1cccc(N)c1 | 64.7 |

**CSCNc1cccc(NC(C)=O)c1**

| bond | radicals formed | enthalpy of homolysis (kcal/mol) |
| --- | --- | --- |
| C-H | CSCNc1cc[c]c(NC(C)=O)c1 + hydrogen atom, [H] | 114.1 |
| C-H | CSCNc1[c]ccc(NC(C)=O)c1 + hydrogen atom, [H] | 113.2 |
| C-H | CSCNc1c[c]cc(NC(C)=O)c1 + hydrogen atom, [H] | 112.6 |
| C-H | CSCNc1[c]c(NC(C)=O)ccc1 + hydrogen atom, [H] | 112.2 |
| C-N | CSCNc1c[c]ccc1 + CC([NH])=O | 110.1 |
| C-N | CSC[NH] + CC(=O)Nc1c[c]ccc1 | 100.8 |
| C-H | [CH2]C(=O)Nc1cccc(NCSC)c1 + hydrogen atom, [H] | 99.0 |
| N-H | CSCNc1cccc([N]C(C)=O)c1 + hydrogen atom, [H] | 95.9 |
| C-H | [CH2]SCNc1cccc(NC(C)=O)c1 + hydrogen atom, [H] | 94.7 |
| N-H | CSC[N]c1cccc(NC(C)=O)c1 + hydrogen atom, [H] | 89.1 |
| C-H | CS[CH]Nc1cccc(NC(C)=O)c1 + hydrogen atom, [H] | 87.7 |
| C-C | CSCNc1cccc(N[C]=O)c1 + methyl radical, [CH3] | 87.6 |
| C-N | CSCNc1cccc([NH])c1 + acetyl radical, C[C]=O | 83.2 |
| C-S | methyl radical, [CH3] + CC(=O)Nc1cccc(NC[S])c1 | 73.4 |
| C-N | [CH2]SC + CC(=O)Nc1cccc([NH])c1 | 66.5 |
| C-S | C[S] + [CH2]Nc1cccc(NC(C)=O)c1 | 64.4 |

**CSCNc1cccc(O)c1**

| bond | radicals formed | enthalpy of homolysis (kcal/mol) |
| --- | --- | --- |
| C-H | CSCNc1cc[c]c(O)c1 + hydrogen atom, [H] | 114.3 |
| C-H | CSCNc1[c]ccc(O)c1 + hydrogen atom, [H] | 113.5 |
| C-H | CSCNc1[c]c(O)ccc1 + hydrogen atom, [H] | 113.0 |
| C-H | CSCNc1c[c]cc(O)c1 + hydrogen atom, [H] | 112.6 |
| C-O | CSCNc1c[c]ccc1 + hydroxyl radical, [OH] | 111.6 |
| C-N | CSC[NH] + Oc1c[c]ccc1 | 100.6 |
| C-H | [CH2]SCNc1cccc(O)c1 + hydrogen atom, [H] | 93.8 |
| N-H | CSC[N]c1cccc(O)c1 + hydrogen atom, [H] | 88.6 |
| C-H | CS[CH]Nc1cccc(O)c1 + hydrogen atom, [H] | 87.8 |
| O-H | CSCNc1cccc([O])c1 + hydrogen atom, [H] | 86.9 |
| C-S | methyl radical, [CH3] + Oc1cccc(NC[S])c1 | 73.7 |
| C-N | [CH2]SC + [NH]c1cccc(O)c1 | 66.0 |
| C-S | C[S] + [CH2]Nc1cccc(O)c1 | 64.6 |

**CSCNc1cccc(OC(C)=O)c1**

| bond | radicals formed | enthalpy of homolysis (kcal/mol) |
| --- | --- | --- |
| C-H | CSCNc1cc[c]c(OC(C)=O)c1 + hydrogen atom, [H] | 115.7 |
| C-H | CSCNc1[c]ccc(OC(C)=O)c1 + hydrogen atom, [H] | 113.9 |
| C-H | CSCNc1c[c]cc(OC(C)=O)c1 + hydrogen atom, [H] | 112.8 |
| C-H | CSCNc1[c]c(OC(C)=O)ccc1 + hydrogen atom, [H] | 112.3 |
| C-N | CSC[NH] + CC(=O)Oc1c[c]ccc1 | 101.5 |
| C-O | CSCNc1c[c]ccc1 + CC([O])=O | 100.8 |
| C-H | [CH2]C(=O)Oc1cccc(NCSC)c1 + hydrogen atom, [H] | 98.5 |
| C-H | [CH2]SCNc1cccc(OC(C)=O)c1 + hydrogen atom, [H] | 94.5 |
| C-C | CSCNc1cccc(O[C]=O)c1 + methyl radical, [CH3] | 93.5 |
| N-H | CSC[N]c1cccc(OC(C)=O)c1 + hydrogen atom, [H] | 89.6 |
| C-H | CS[CH]Nc1cccc(OC(C)=O)c1 + hydrogen atom, [H] | 89.0 |
| C-O | CSCNc1cccc([O])c1 + acetyl radical, C[C]=O | 76.2 |
| C-S | methyl radical, [CH3] + CC(=O)Oc1cccc(NC[S])c1 | 74.8 |
| C-N | [CH2]SC + CC(=O)Oc1cccc([NH])c1 | 67.3 |
| C-S | C[S] + [CH2]Nc1cccc(OC(C)=O)c1 | 65.6 |

**CSCNc1cccc(S(C)(=O)=O)c1**

| bond | radicals formed | enthalpy of homolysis (kcal/mol) |
| --- | --- | --- |
| C-H | CSCNc1cc[c]c(S(C)(=O)=O)c1 + hydrogen atom, [H] | 115.6 |
| C-H | CSCNc1[c]c(S(C)(=O)=O)ccc1 + hydrogen atom, [H] | 113.6 |
| C-H | CSCNc1[c]ccc(S(C)(=O)=O)c1 + hydrogen atom, [H] | 113.0 |
| C-H | CSCNc1c[c]cc(S(C)(=O)=O)c1 + hydrogen atom, [H] | 112.9 |
| C-H | [CH2]S(=O)(=O)c1cccc(NCSC)c1 + hydrogen atom, [H] | 104.4 |
| C-N | CSC[NH] + CS(=O)(=O)c1c[c]ccc1 | 102.0 |
| C-H | [CH2]SCNc1cccc(S(C)(=O)=O)c1 + hydrogen atom, [H] | 94.3 |
| N-H | CSC[N]c1cccc(S(C)(=O)=O)c1 + hydrogen atom, [H] | 90.3 |
| C-H | CS[CH]Nc1cccc(S(C)(=O)=O)c1 + hydrogen atom, [H] | 88.9 |
| C-S | CSCNc1c[c]ccc1 + C[S](=O)=O | 84.1 |
| C-S | methyl radical, [CH3] + CS(=O)(=O)c1cccc(NC[S])c1 | 74.2 |
| C-S | CSCNc1cccc([S](=O)=O)c1 + methyl radical, [CH3] | 71.9 |
| C-N | [CH2]SC + CS(=O)(=O)c1cccc([NH])c1 | 68.4 |
| C-S | C[S] + [CH2]Nc1cccc(S(C)(=O)=O)c1 | 65.3 |

**CSCNc1cccc([N+](=O)[O-])c1**

| bond | radicals formed | enthalpy of homolysis (kcal/mol) |
| --- | --- | --- |
| C-H | CSCNc1cc[c]c([N+](=O)[O-])c1 + hydrogen atom, [H] | 116.5 |
| C-H | CSCNc1[c]c([N+](=O)[O-])ccc1 + hydrogen atom, [H] | 115.2 |
| C-H | CSCNc1c[c]cc([N+](=O)[O-])c1 + hydrogen atom, [H] | 113.2 |
| C-H | CSCNc1[c]ccc([N+](=O)[O-])c1 + hydrogen atom, [H] | 113.0 |
| C-N | CSC[NH] + O=[N+]([O-])c1c[c]ccc1 | 101.8 |
| C-H | [CH2]SCNc1cccc([N+](=O)[O-])c1 + hydrogen atom, [H] | 94.0 |
| N-H | CSC[N]c1cccc([N+](=O)[O-])c1 + hydrogen atom, [H] | 90.5 |
| C-H | CS[CH]Nc1cccc([N+](=O)[O-])c1 + hydrogen atom, [H] | 88.7 |
| C-N | CSCNc1c[c]ccc1 + O=[N+][O-] | 74.2 |
| C-S | methyl radical, [CH3] + O=[N+]([O-])c1cccc(NC[S])c1 | 74.2 |
| C-N | [CH2]SC + [NH]c1cccc([N+](=O)[O-])c1 | 68.3 |
| C-S | C[S] + [CH2]Nc1cccc([N+](=O)[O-])c1 | 65.0 |

**CSc1cccc(NCC(=O)O)c1**

| bond | radicals formed | enthalpy of homolysis (kcal/mol) |
| --- | --- | --- |
| C-H | CSc1cc[c]c(NCC(=O)O)c1 + hydrogen atom, [H] | 113.6 |
| C-H | CSc1[c]ccc(NCC(=O)O)c1 + hydrogen atom, [H] | 113.3 |
| C-H | CSc1[c]c(NCC(=O)O)ccc1 + hydrogen atom, [H] | 113.1 |
| C-H | CSc1c[c]cc(NCC(=O)O)c1 + hydrogen atom, [H] | 112.3 |
| O-H | CSc1cccc(NCC([O])=O)c1 + hydrogen atom, [H] | 112.0 |
| C-O | CSc1cccc(NC[C]=O)c1 + hydroxyl radical, [OH] | 110.7 |
| C-N | CSc1c[c]ccc1 + [NH]CC(=O)O | 101.0 |
| C-H | [CH2]Sc1cccc(NCC(=O)O)c1 + hydrogen atom, [H] | 93.9 |
| N-H | CSc1cccc([N]CC(=O)O)c1 + hydrogen atom, [H] | 91.4 |
| C-S | C[S] + O=C(O)CNc1c[c]ccc1 | 86.4 |
| C-C | [CH2]Nc1cccc(SC)c1 + O=[C]O | 83.9 |
| C-H | CSc1cccc(N[CH]C(=O)O)c1 + hydrogen atom, [H] | 78.6 |
| C-N | CSc1cccc([NH])c1 + [CH2]C(=O)O | 69.1 |
| C-S | methyl radical, [CH3] + O=C(O)CNc1cccc([S])c1 | 67.0 |